Calculated positions (Å) and forces (kcal/mol/Å, ±0.2), distorted molecules. Atoms in the order of the SMILES, hydrogens last

**CCc1nccc(OC(C)=O)n1**

Energy above the relaxed shape: 11.8 kcal/mol

atom x y z Fx Fy Fz
C1 1.379 -1.730 -2.829 -19.7 -40.2 -27.4
C2 -0.078 -1.813 -2.324 32.5 95.1 3.6
C3 -0.103 -1.361 -0.895 -2.3 -19.1 16.7
N4 -0.062 -2.306 0.047 -0.5 -8.5 -38.0
C5 -0.046 -1.924 1.308 -2.2 10.5 4.5
C6 -0.078 -0.628 1.713 -5.0 36.5 -44.0
C7 -0.148 0.295 0.605 8.5 5.9 78.5
O8 -0.087 1.667 0.814 -3.5 11.5 9.9
C9 -0.816 2.288 1.833 -40.4 -70.5 -2.9
C10 -0.577 3.735 1.829 -38.9 -1.4 3.4
O11 -1.611 1.648 2.511 33.4 32.0 -18.3
N12 -0.130 -0.046 -0.623 -3.6 -6.0 -42.5
H13 1.416 -2.016 -3.912 -0.3 3.9 20.3
H14 1.751 -0.747 -2.758 11.8 24.9 7.0
H15 1.993 -2.448 -2.277 1.1 6.8 -1.2
H16 -0.447 -2.747 -2.399 -27.5 -71.2 -4.9
H17 -0.699 -1.097 -2.890 5.2 -9.6 2.3
H18 -0.036 -2.692 2.019 2.6 -24.3 21.8
H19 -0.082 -0.327 2.732 -0.7 5.1 10.1
H20 0.402 3.867 2.138 46.2 14.2 10.1
H21 -0.716 4.108 0.825 0.8 4.8 -2.7
H22 -1.255 4.198 2.548 2.6 -0.2 -6.4

**C=CCC[C@H](O)c1ccco1**

Energy above the relaxed shape: 238.9 kcal/mol

atom x y z Fx Fy Fz
C1 -3.027 0.097 0.250 98.2 -151.8 34.3
C2 -2.105 0.805 -0.349 -50.8 93.0 -106.9
C3 -1.106 0.419 -1.455 -65.6 473.8 -7.9
C4 0.140 1.444 -1.084 27.9 -102.5 -19.5
C5 0.603 1.197 0.336 220.8 -68.0 -96.0
O6 1.826 2.053 0.551 2.0 -18.1 -36.7
C7 1.192 -0.288 0.734 93.7 206.8 -268.4
C8 0.635 -1.004 1.488 -114.1 -294.5 182.6
C9 1.263 -2.409 1.006 34.9 -120.1 66.5
C10 2.315 -2.384 0.011 -278.5 256.4 292.4
O11 2.028 -0.947 -0.223 47.0 53.4 -33.2
H12 -2.581 -1.026 0.613 -35.0 51.0 -37.8
H13 -3.508 0.387 1.074 -65.4 43.5 54.3
H14 -2.576 1.865 -0.566 36.8 -28.9 18.9
H15 -1.444 0.759 -2.442 -4.5 -15.4 9.0
H16 -0.955 -0.389 -1.304 98.9 -412.8 51.2
H17 1.014 1.113 -1.730 -23.8 20.8 8.7
H18 -0.027 2.495 -1.086 -14.9 16.4 -16.6
H19 -0.162 1.346 0.883 -105.1 39.7 115.6
H20 2.534 1.730 -0.149 -56.7 17.6 49.0
H21 -0.225 -0.953 2.219 35.0 3.3 -24.6
H22 1.165 -3.487 1.669 -4.6 73.4 -41.2
H23 2.712 -2.832 -0.650 123.7 -137.0 -193.7

**O=C(/C=C\[SiH3])OCc1ccc(C(F)(F)F)cc1**

Energy above the relaxed shape: 56.2 kcal/mol

atom x y z Fx Fy Fz
O1 1.451 -0.609 -1.573 -86.2 131.5 -234.6
C2 1.765 -1.056 -0.617 138.0 -113.6 194.1
C3 3.200 -0.976 -0.101 -84.0 -117.8 135.9
C4 4.090 -0.271 -0.634 105.5 85.4 -76.4
Si5 3.802 0.765 -2.279 45.4 0.2 37.4
O6 1.065 -1.954 0.053 33.4 -6.2 42.1
C7 -0.219 -2.101 -0.367 -43.8 4.3 -3.7
C8 -1.113 -1.055 0.156 -45.4 37.0 28.5
C9 -1.620 -1.082 1.476 -6.4 54.6 -19.1
C10 -2.399 0.045 1.981 28.0 -93.7 45.8
C11 -2.719 1.070 1.177 32.0 -5.1 -30.7
C12 -3.534 2.129 1.673 -36.9 33.5 74.3
F13 -3.044 2.692 2.869 -12.4 -25.0 -31.5
F14 -3.747 3.143 0.901 4.0 22.7 -29.9
F15 -4.754 1.616 1.956 1.0 4.1 9.8
C16 -2.253 1.074 -0.116 -18.5 42.8 -68.2
C17 -1.522 0.033 -0.654 34.3 -9.7 1.4
H18 3.420 -1.706 0.911 -15.8 50.1 -66.3
H19 5.150 -0.239 -0.245 -31.4 -4.4 -7.8
H20 5.168 1.450 -2.509 -21.1 -9.9 2.2
H21 2.830 1.797 -2.066 -13.1 11.0 -0.6
H22 3.554 -0.087 -3.397 -6.5 -11.5 -15.7
H23 -0.514 -3.040 -0.037 -14.6 -39.3 18.6
H24 -0.347 -2.115 -1.409 9.1 0.6 -37.0
H25 -1.282 -1.873 2.095 -2.9 -11.9 17.7
H26 -2.746 -0.016 3.047 8.4 5.4 -28.3
H27 -2.564 1.944 -0.823 16.4 -36.4 33.0
H28 -1.035 0.107 -1.640 -16.5 1.6 9.1